Calculated vibrations (isolated molecules, harmonic)

NCc1ccc(C(F)(F)F)c(C(=O)O[C@@H]2[C@@H]3CCCN[C@@H]32)c1, C15H17F3N2O2

Vibrational wavenumbers, cm⁻¹: 13, 32, 36, 44, 58, 77, 87, 117, 128, 150, 174, 194, 226, 246, 262, 264, 277, 325, 348, 365, 395, 438, 438, 453, 477, 498, 523, 533, 592, 606, 621, 654, 665, 692, 713, 737, 759, 763, 794, 810, 828, 833, 848, 864, 890, 920, 934, 953, 959, 992, 1010, 1012, 1050, 1056, 1067, 1085, 1090, 1108, 1118, 1142, 1156, 1162, 1182, 1186, 1199, 1202, 1226, 1234, 1260, 1284, 1288, 1294, 1320, 1329, 1338, 1348, 1353, 1373, 1384, 1389, 1400, 1426, 1452, 1461, 1481, 1490, 1499, 1504, 1508, 1542, 1624, 1658, 1666, 1786, 2992, 3023, 3034, 3045, 3056, 3079, 3089, 3101, 3140, 3164, 3179, 3199, 3213, 3222, 3510, 3534, 3602
Zero-point energy: 816.6 kJ/mol
Entropy at 298.15 K (vibrations below 60 cm^-1 counted as 60): 609.5 J/(mol K)
Rotational constants (GHz): 0.379, 0.219, 0.170

NCc1ccc(C(N)=O)cc1CO, C9H12N2O2

Vibrational wavenumbers, cm⁻¹: 53, 70, 78, 131, 168, 179, 230, 272, 305, 329, 348, 375, 385, 405, 480, 517, 543, 569, 603, 639, 707, 744, 767, 774, 789, 863, 898, 915, 933, 990, 1000, 1016, 1043, 1076, 1097, 1131, 1151, 1170, 1211, 1235, 1254, 1295, 1323, 1348, 1379, 1390, 1422, 1446, 1501, 1511, 1531, 1539, 1621, 1628, 1652, 1662, 1757, 2999, 3023, 3080, 3095, 3172, 3174, 3212, 3492, 3579, 3580, 3599, 3731
Zero-point energy: 545.4 kJ/mol
Entropy at 298.15 K (vibrations below 60 cm^-1 counted as 60): 458.1 J/(mol K)
Rotational constants (GHz): 1.578, 0.471, 0.383